Calculated conformers (isolated molecules, atoms numbered as in the SMILES, hydrogens last, ±0.1 kcal/mol)

c1cc2c3c(ccc2cn1)CCCN3:

| conformer | shape | relative energy (kcal/mol) |
| --- | --- | --- |
| 1 | differs in other angles | 0.00 |
| 2 | differs in other angles | 0.81 |

COCOC(F)(F)OC(=O)n1nnc(F)n1:

| conformer | shape | relative energy (kcal/mol) |
| --- | --- | --- |
| 1 | C1-O2-C3-O4 71°; O2-C3-O4-C5 86°; C3-O4-C5-F6 -171°; O4-C5-O8-C9 -56°; C5-O8-C9-O10 -15° | 0.00 |
| 2 | C1-O2-C3-O4 -64°; O2-C3-O4-C5 -83°; C3-O4-C5-F6 52°; O4-C5-O8-C9 -62°; C5-O8-C9-O10 -1° | 2.29 |
| 3 | C1-O2-C3-O4 -68°; O2-C3-O4-C5 -64°; C3-O4-C5-F6 -161°; O4-C5-O8-C9 -180°; C5-O8-C9-O10 -3° | 2.42 |
| 4 | C1-O2-C3-O4 68°; O2-C3-O4-C5 64°; C3-O4-C5-F6 -90°; O4-C5-O8-C9 -61°; C5-O8-C9-O10 -6° | 2.42 |
| 5 | C1-O2-C3-O4 -65°; O2-C3-O4-C5 -83°; C3-O4-C5-F6 -70°; O4-C5-O8-C9 -62°; C5-O8-C9-O10 -2° | 2.42 |

CS[C@H](NC#CCO)c1onc(Br)c1/C=N\OC#N:

| conformer | shape | relative energy (kcal/mol) |
| --- | --- | --- |
| 1 | C1-S2-C3-N4 -69°; S2-C3-N4-C5 166°; C6-C7-O8-H27 73°; S2-C3-C9-O10 66°; C12-C14-C15-N16 141°; hydrogen bond O8-H···N19 2.19 Å | 0.00 |
| 2 | C1-S2-C3-N4 69°; S2-C3-N4-C5 166°; C6-C7-O8-H27 60°; S2-C3-C9-O10 -60°; C12-C14-C15-N16 118° | 2.37 |
| 3 | C1-S2-C3-N4 67°; S2-C3-N4-C5 167°; C6-C7-O8-H27 -58°; S2-C3-C9-O10 -79°; C12-C14-C15-N16 -62° | 2.73 |
| 4 | C1-S2-C3-N4 -58°; S2-C3-N4-C5 -55°; C6-C7-O8-H27 70°; S2-C3-C9-O10 -118°; C12-C14-C15-N16 102°; hydrogen bond O8-H···N16 2.30 Å | 3.51 |

CC(=O)N[C@H]1C[C@]2(N)CC[C@]12COc1cc(C#N)cc(CCO)n1:

| conformer | shape | relative energy (kcal/mol) |
| --- | --- | --- |
| 1 | C1-C2-N4-C5 177°; C2-N4-C5-C6 -43°; C6-C7-N8-H32 37°; C10-C11-C12-O13 -71°; C11-C12-O13-C14 -155°; hydrogen bond N8-H···O3 2.18 Å | 0.00 |
| 2 | C1-C2-N4-C5 176°; C2-N4-C5-C6 173°; C6-C7-N8-H32 37°; C10-C11-C12-O13 161°; C11-C12-O13-C14 179° | 0.24 |
| 3 | C1-C2-N4-C5 175°; C2-N4-C5-C6 -45°; C6-C7-N8-H32 172°; C10-C11-C12-O13 45°; C11-C12-O13-C14 -101°; hydrogen bond N8-H···O3 2.21 Å | 1.51 |
| 4 | C1-C2-N4-C5 171°; C2-N4-C5-C6 157°; C6-C7-N8-H32 -179°; C10-C11-C12-O13 -80°; C11-C12-O13-C14 -151° | 1.94 |
| 5 | C1-C2-N4-C5 170°; C2-N4-C5-C6 158°; C6-C7-N8-H32 -178°; C10-C11-C12-O13 -98°; C11-C12-O13-C14 78° | 2.62 |

CC(=O)N[C@H]1C[C@]2(N)CC[C@@]12COc1cc(C#N)cc(CCO)n1:

| conformer | shape | relative energy (kcal/mol) |
| --- | --- | --- |
| 1 | C1-C2-N4-C5 176°; C2-N4-C5-C6 127°; C6-C7-N8-H32 -177°; C10-C11-C12-O13 63°; C11-C12-O13-C14 86°; hydrogen bond N4-H···N8 2.12 Å; hydrogen bond O23-H···O3 1.85 Å | 0.00 |
| 2 | C1-C2-N4-C5 176°; C2-N4-C5-C6 138°; C6-C7-N8-H32 -64°; C10-C11-C12-O13 89°; C11-C12-O13-C14 175°; hydrogen bond N4-H···N8 2.18 Å; hydrogen bond O23-H···N24 2.00 Å | 3.32 |
| 3 | C1-C2-N4-C5 178°; C2-N4-C5-C6 127°; C6-C7-N8-H32 -63°; C10-C11-C12-O13 83°; C11-C12-O13-C14 178°; hydrogen bond N4-H···N8 2.17 Å | 5.69 |
| 4 | C1-C2-N4-C5 179°; C2-N4-C5-C6 130°; C6-C7-N8-H32 180°; C10-C11-C12-O13 86°; C11-C12-O13-C14 176°; hydrogen bond N4-H···N8 2.17 Å | 5.72 |
| 5 | C1-C2-N4-C5 179°; C2-N4-C5-C6 137°; C6-C7-N8-H32 -64°; C10-C11-C12-O13 -26°; C11-C12-O13-C14 177°; hydrogen bond N4-H···N8 2.15 Å | 8.52 |

CC(=O)N[C@H]1C[C@@]2(N)CC[C@]12COc1cc(C#N)cc(CCO)n1:

| conformer | shape | relative energy (kcal/mol) |
| --- | --- | --- |
| 1 | C1-C2-N4-C5 176°; C2-N4-C5-C6 154°; C6-C7-N8-H32 -2°; C10-C11-C12-O13 -82°; C11-C12-O13-C14 -127°; hydrogen bond N4-H···O23 2.23 Å | 0.00 |
| 2 | C1-C2-N4-C5 -178°; C2-N4-C5-C6 146°; C6-C7-N8-H32 -33°; C10-C11-C12-O13 24°; C11-C12-O13-C14 180°; hydrogen bond O23-H···N24 1.89 Å | 1.43 |
| 3 | C1-C2-N4-C5 177°; C2-N4-C5-C6 75°; C6-C7-N8-H32 4°; C10-C11-C12-O13 -85°; C11-C12-O13-C14 176° | 2.15 |
| 4 | C1-C2-N4-C5 -19°; C2-N4-C5-C6 -176°; C6-C7-N8-H32 56°; C10-C11-C12-O13 -98°; C11-C12-O13-C14 104°; hydrogen bond O23-H···N24 2.00 Å | 3.30 |
| 5 | C1-C2-N4-C5 -176°; C2-N4-C5-C6 122°; C6-C7-N8-H32 115°; C10-C11-C12-O13 157°; C11-C12-O13-C14 179° | 4.74 |